Computed vibrations (gas phase, harmonic):

N#Cc1ccc(/C=C/C=N/[C@@H]2CO2)cc1, C12H10N2O:

Frequencies (harmonic, cm-1): 23, 36, 56, 76, 120, 133, 172, 197, 227, 284, 331, 341, 405, 455, 480, 503, 511, 552, 557, 654, 671, 733, 740, 808, 834, 848, 859, 881, 885, 969, 974, 989, 994, 1019, 1038, 1097, 1116, 1130, 1156, 1173, 1189, 1197, 1224, 1238, 1279, 1289, 1318, 1330, 1347, 1391, 1407, 1444, 1524, 1546, 1603, 1655, 1667, 1689, 2280, 3079, 3113, 3146, 3167, 3185, 3187, 3200, 3211, 3214, 3214
Zero-point energy: 504.6 kJ/mol
Entropy at 298.15 K (vibrations below 60 cm^-1 counted as 60): 487.0 J/(mol K)
Rotational constants (GHz): 3.358, 0.168, 0.162

N#Cc1ccc(/C=C/C=N\[C@@H]2CO2)cc1, C12H10N2O:

Frequencies (harmonic, cm-1): 22, 41, 55, 62, 116, 140, 145, 204, 260, 276, 324, 344, 405, 451, 470, 515, 543, 553, 575, 655, 715, 733, 746, 796, 834, 850, 850, 865, 884, 960, 973, 976, 991, 1006, 1038, 1078, 1116, 1130, 1149, 1158, 1175, 1198, 1224, 1239, 1282, 1296, 1323, 1332, 1350, 1402, 1434, 1449, 1527, 1546, 1603, 1655, 1666, 1693, 2279, 3097, 3116, 3140, 3153, 3186, 3198, 3212, 3214, 3215, 3239
Zero-point energy: 505.1 kJ/mol
Entropy at 298.15 K (vibrations below 60 cm^-1 counted as 60): 489.2 J/(mol K)
Rotational constants (GHz): 1.893, 0.212, 0.193

N#Cc1ccc(/C=C/C=N\[SiH3])cc1, C10H10N2Si:

Frequencies (harmonic, cm-1): 19, 56, 63, 79, 129, 133, 148, 186, 268, 272, 350, 365, 405, 478, 496, 544, 555, 573, 657, 708, 724, 736, 737, 763, 831, 848, 866, 881, 953, 971, 973, 978, 982, 990, 1007, 1038, 1129, 1143, 1198, 1224, 1236, 1282, 1321, 1330, 1350, 1421, 1445, 1546, 1603, 1656, 1671, 1696, 2201, 2272, 2275, 2280, 3023, 3142, 3186, 3187, 3200, 3212, 3215
Zero-point energy: 443.9 kJ/mol
Entropy at 298.15 K (vibrations below 60 cm^-1 counted as 60): 480.6 J/(mol K)
Rotational constants (GHz): 2.456, 0.224, 0.206